Distorted molecules, computed positions (bohr), relaxed positions (bohr), forces (hartree/bohr, ±0.00018) and work on the way back, half of force times distance (hartree). Atoms in the order of the SMILES, hydrogens last

N=C(CF)Cc1ccncc1:

| atom | x (bohr) | y (bohr) | z (bohr) | x0 (bohr) | y0 (bohr) | z0 (bohr) | Fx (hartree/bohr) | Fy (hartree/bohr) | Fz (hartree/bohr) | work (hartree) |
| --- | --- | --- | --- | --- | --- | --- | --- | --- | --- | --- |
| N1 | -1.552 | -4.019 | 3.377 | -1.430 | -3.941 | 3.337 | 0.0897 | 0.0231 | 0.0143 | 0.0061 |
| C2 | -0.534 | -1.739 | 3.055 | -0.598 | -1.708 | 3.067 | -0.0583 | -0.0387 | -0.0005 | 0.0013 |
| C3 | 1.928 | -0.781 | 4.070 | 1.926 | -0.805 | 4.023 | -0.0016 | -0.0210 | -0.0123 | 0.0005 |
| F4 | 3.265 | -2.674 | 5.271 | 3.222 | -2.744 | 5.182 | -0.0035 | 0.0034 | 0.0030 | -0.0002 |
| C5 | -2.143 | 0.194 | 1.552 | -2.121 | 0.235 | 1.652 | -0.0051 | 0.0244 | 0.0607 | 0.0035 |
| C6 | -0.914 | 0.753 | -0.929 | -1.009 | 0.745 | -0.924 | -0.0388 | -0.0316 | 0.0004 | 0.0020 |
| C7 | -0.200 | 3.131 | -1.558 | -0.120 | 3.117 | -1.614 | 0.0276 | 0.0267 | -0.0193 | 0.0015 |
| C8 | 0.832 | 3.408 | -3.960 | 0.907 | 3.455 | -4.010 | 0.0138 | 0.0184 | -0.0297 | 0.0017 |
| N9 | 1.083 | 1.525 | -5.768 | 1.102 | 1.617 | -5.723 | 0.0208 | 0.0823 | 0.0165 | 0.0044 |
| C10 | 0.357 | -0.666 | -5.077 | 0.243 | -0.660 | -5.043 | -0.0378 | -0.0357 | 0.0237 | 0.0025 |
| C11 | -0.838 | -1.135 | -2.779 | -0.811 | -1.187 | -2.701 | 0.0126 | -0.0059 | 0.0223 | 0.0012 |
| H12 | 0.083 | -5.102 | 4.264 | -0.138 | -5.003 | 4.294 | -0.0523 | 0.0255 | -0.0183 | 0.0068 |
| H13 | 3.036 | -0.211 | 2.462 | 3.070 | -0.099 | 2.461 | 0.0080 | 0.0096 | -0.0047 | 0.0007 |
| H14 | 1.577 | 0.771 | 5.335 | 1.664 | 0.709 | 5.397 | 0.0017 | 0.0058 | 0.0071 | 0.0001 |
| H15 | -4.149 | -0.546 | 1.526 | -4.034 | -0.502 | 1.468 | 0.0259 | 0.0064 | -0.0078 | 0.0019 |
| H16 | -2.248 | 2.105 | 2.827 | -2.200 | 1.995 | 2.725 | 0.0034 | -0.0421 | -0.0319 | 0.0040 |
| H17 | -0.218 | 4.749 | -0.258 | -0.227 | 4.694 | -0.316 | -0.0031 | -0.0101 | -0.0064 | 0.0005 |
| H18 | 1.526 | 5.339 | -4.525 | 1.608 | 5.291 | -4.578 | -0.0084 | -0.0252 | 0.0026 | 0.0002 |
| H19 | 0.410 | -2.120 | -6.437 | 0.407 | -2.135 | -6.450 | 0.0052 | -0.0173 | -0.0145 | 0.0002 |
| H20 | -1.472 | -3.013 | -2.240 | -1.463 | -3.074 | -2.257 | 0.0001 | 0.0019 | -0.0050 | 0.0000 |

Sum of the work: 0.0386 hartree. Energy above the relaxed shape: 0.0403 hartree

CC(=O)C[C@H]1C[C@H]1/C=C\Br:

| atom | x (bohr) | y (bohr) | z (bohr) | x0 (bohr) | y0 (bohr) | z0 (bohr) | Fx (hartree/bohr) | Fy (hartree/bohr) | Fz (hartree/bohr) | work (hartree) |
| --- | --- | --- | --- | --- | --- | --- | --- | --- | --- | --- |
| C1 | 2.806 | 2.927 | 0.854 | 2.929 | 2.866 | 0.914 | 0.0648 | -0.0290 | 0.0532 | 0.0065 |
| C2 | 1.984 | 3.165 | -1.725 | 2.004 | 3.196 | -1.756 | -0.0125 | 0.0280 | -0.0615 | 0.0013 |
| O3 | 2.502 | 5.046 | -3.020 | 2.561 | 5.028 | -3.011 | -0.0058 | -0.0271 | 0.0188 | 0.0002 |
| C4 | 0.346 | 1.051 | -2.882 | 0.325 | 1.135 | -2.838 | -0.0515 | 0.0628 | -0.0151 | 0.0028 |
| C5 | -2.076 | 0.616 | -1.450 | -2.036 | 0.719 | -1.292 | -0.0017 | 0.0772 | 0.0471 | 0.0077 |
| C6 | -3.666 | -1.547 | -1.605 | -3.626 | -1.584 | -1.675 | -0.0117 | -0.0436 | -0.0323 | 0.0017 |
| C7 | -2.164 | -1.226 | 0.745 | -2.193 | -1.274 | 0.772 | -0.0034 | -0.0143 | 0.0241 | 0.0007 |
| C8 | -0.089 | -2.974 | 1.349 | -0.056 | -2.969 | 1.298 | -0.0032 | 0.0094 | -0.0790 | 0.0020 |
| C9 | 0.981 | -3.213 | 3.505 | 1.019 | -3.368 | 3.537 | 0.0645 | -0.0555 | 0.0543 | 0.0064 |
| Br10 | -0.006 | -1.730 | 6.463 | 0.019 | -1.690 | 6.517 | -0.0097 | 0.0149 | 0.0225 | 0.0008 |
| H11 | 1.262 | 2.681 | 2.154 | 1.340 | 2.692 | 2.212 | -0.0090 | -0.0001 | 0.0044 | -0.0002 |
| H12 | 4.042 | 4.539 | 1.514 | 4.100 | 4.466 | 1.441 | -0.0178 | -0.0157 | -0.0125 | 0.0005 |
| H13 | 4.069 | 1.060 | 1.218 | 4.006 | 1.116 | 1.070 | -0.0302 | 0.0396 | -0.0138 | 0.0031 |
| H14 | -0.320 | 1.526 | -4.844 | -0.162 | 1.688 | -4.759 | 0.0190 | 0.0023 | 0.0160 | 0.0024 |
| H15 | 1.374 | -0.546 | -2.940 | 1.422 | -0.612 | -2.936 | 0.0365 | -0.0595 | -0.0031 | 0.0028 |
| H16 | -3.243 | 2.392 | -0.871 | -3.068 | 2.434 | -0.865 | 0.0298 | -0.0260 | -0.0171 | 0.0020 |
| H17 | -5.660 | -1.252 | -1.428 | -5.655 | -1.394 | -1.630 | -0.0062 | -0.0032 | -0.0050 | 0.0007 |
| H18 | -3.015 | -2.920 | -3.037 | -2.919 | -2.997 | -2.971 | -0.0100 | 0.0003 | 0.0145 | 0.0000 |
| H19 | -3.213 | -0.753 | 2.478 | -3.279 | -0.736 | 2.413 | 0.0037 | 0.0046 | -0.0144 | 0.0004 |
| H20 | 0.943 | -3.961 | -0.213 | 0.719 | -4.046 | -0.266 | -0.0165 | 0.0065 | 0.0120 | 0.0013 |
| H21 | 2.592 | -4.634 | 3.904 | 2.555 | -4.670 | 3.834 | -0.0290 | 0.0283 | -0.0130 | 0.0005 |

Sum of the work: 0.0434 hartree. Energy above the relaxed shape: 0.0435 hartree

C=C(C)/C=C/C=C/C=C/P(C)C:

| atom | x (bohr) | y (bohr) | z (bohr) | x0 (bohr) | y0 (bohr) | z0 (bohr) | Fx (hartree/bohr) | Fy (hartree/bohr) | Fz (hartree/bohr) | work (hartree) |
| --- | --- | --- | --- | --- | --- | --- | --- | --- | --- | --- |
| C1 | 5.928 | -0.064 | 9.491 | 5.629 | 0.102 | 9.520 | 0.0132 | 0.0793 | 0.0613 | 0.0055 |
| C2 | 4.730 | -1.003 | 7.696 | 4.572 | -1.091 | 7.544 | -0.0956 | -0.0891 | -0.1796 | 0.0251 |
| C3 | 4.689 | -3.968 | 6.923 | 4.609 | -3.917 | 7.332 | 0.0409 | 0.0653 | 0.1335 | 0.0273 |
| C4 | 3.135 | 0.488 | 5.635 | 3.356 | 0.374 | 5.560 | 0.0234 | -0.1687 | -0.0282 | 0.0133 |
| C5 | 2.334 | -0.613 | 3.347 | 2.221 | -0.601 | 3.496 | 0.0008 | 0.0783 | 0.0556 | 0.0046 |
| C6 | 1.030 | 0.612 | 1.324 | 1.013 | 0.937 | 1.598 | 0.1429 | 0.1893 | 0.1889 | 0.0554 |
| C7 | -0.130 | 0.362 | -0.576 | -0.146 | -0.001 | -0.471 | -0.1458 | -0.1628 | -0.2052 | 0.0199 |
| C8 | -1.735 | 1.745 | -2.656 | -1.378 | 1.568 | -2.336 | 0.1564 | 0.0498 | 0.2153 | 0.0580 |
| C9 | -2.764 | 0.607 | -4.346 | -2.576 | 0.675 | -4.395 | -0.0992 | -0.0685 | -0.1800 | -0.0072 |
| P10 | -4.268 | 2.771 | -6.757 | -4.138 | 2.744 | -6.626 | 0.0510 | -0.0169 | -0.0003 | 0.0035 |
| C11 | -2.595 | 1.418 | -9.691 | -2.856 | 1.450 | -9.588 | -0.0553 | 0.0540 | -0.0106 | 0.0075 |
| C12 | -7.081 | 1.017 | -6.783 | -7.251 | 1.198 | -6.715 | -0.0672 | 0.0180 | -0.0070 | 0.0071 |
| H13 | 5.550 | 1.884 | 9.732 | 5.596 | 2.139 | 9.661 | 0.0037 | 0.0266 | 0.0012 | 0.0034 |
| H14 | 6.563 | -0.763 | 11.179 | 6.538 | -0.937 | 11.025 | 0.0279 | -0.0354 | 0.0277 | 0.0006 |
| H15 | 2.827 | -4.545 | 6.915 | 2.693 | -4.672 | 7.240 | -0.0372 | -0.0169 | -0.0031 | 0.0031 |
| H16 | 5.767 | -4.549 | 5.394 | 5.590 | -4.520 | 5.622 | 0.0224 | -0.0058 | -0.0240 | -0.0048 |
| H17 | 5.571 | -4.320 | 9.035 | 5.556 | -4.751 | 8.953 | -0.0161 | -0.0273 | -0.0579 | 0.0084 |
| H18 | 3.412 | 2.234 | 5.797 | 3.371 | 2.411 | 5.798 | 0.0086 | 0.1520 | 0.0070 | 0.0133 |
| H19 | 1.966 | -2.426 | 3.202 | 2.180 | -2.631 | 3.214 | -0.0001 | -0.0997 | 0.0026 | 0.0102 |
| H20 | 1.551 | 3.165 | 1.609 | 1.041 | 2.969 | 1.882 | -0.0171 | -0.0583 | -0.0025 | 0.0097 |
| H21 | -0.281 | -2.211 | -0.738 | -0.182 | -2.030 | -0.770 | -0.0049 | 0.0626 | -0.0083 | 0.0056 |
| H22 | -1.222 | 3.633 | -1.957 | -1.331 | 3.595 | -2.022 | -0.0260 | 0.0116 | -0.0309 | 0.0022 |
| H23 | -2.956 | -1.484 | -4.958 | -2.626 | -1.359 | -4.711 | 0.0112 | 0.0347 | 0.0261 | 0.0072 |
| H24 | -3.286 | -0.497 | -9.802 | -3.027 | -0.604 | -9.665 | 0.0171 | -0.0107 | -0.0046 | 0.0025 |
| H25 | -0.616 | 2.003 | -9.822 | -0.874 | 1.968 | -9.769 | -0.0052 | -0.0140 | 0.0016 | 0.0010 |
| H26 | -3.732 | 2.544 | -11.259 | -3.883 | 2.263 | -11.177 | 0.0262 | -0.0235 | 0.0247 | 0.0023 |
| H27 | -7.856 | 1.412 | -4.749 | -8.223 | 1.509 | -4.928 | -0.0007 | 0.0040 | -0.0416 | 0.0040 |
| H28 | -8.303 | 2.065 | -8.593 | -8.385 | 2.036 | -8.217 | 0.0216 | -0.0416 | 0.0582 | 0.0107 |
| H29 | -7.027 | -1.088 | -6.678 | -7.094 | -0.830 | -7.051 | 0.0029 | 0.0137 | -0.0197 | 0.0053 |

Sum of the work: 0.3047 hartree. Energy above the relaxed shape: 0.3353 hartree

COc1ccc(/C=C/COO)cc1:

| atom | x (bohr) | y (bohr) | z (bohr) | x0 (bohr) | y0 (bohr) | z0 (bohr) | Fx (hartree/bohr) | Fy (hartree/bohr) | Fz (hartree/bohr) | work (hartree) |
| --- | --- | --- | --- | --- | --- | --- | --- | --- | --- | --- |
| C1 | -7.127 | 2.581 | -4.799 | -7.127 | 2.581 | -4.799 | -0.0009 | -0.0007 | -0.0009 | 0.0000 |
| O2 | -5.736 | 3.625 | -2.769 | -5.736 | 3.625 | -2.769 | 0.0012 | -0.0041 | -0.0025 | 0.0000 |
| C3 | -3.660 | 2.332 | -2.000 | -3.660 | 2.332 | -2.000 | 0.0001 | 0.0404 | 0.0317 | 0.0000 |
| C4 | -2.734 | 0.162 | -2.901 | -2.833 | 0.072 | -3.055 | -0.0642 | -0.0579 | -0.1001 | 0.0135 |
| C5 | -0.663 | -1.076 | -2.099 | -0.663 | -1.076 | -2.099 | 0.0363 | -0.0062 | 0.0261 | 0.0000 |
| C6 | 0.703 | -0.034 | -0.109 | 0.703 | -0.034 | -0.109 | 0.0070 | -0.0024 | 0.0042 | 0.0000 |
| C7 | 2.954 | -1.352 | 0.815 | 2.954 | -1.352 | 0.815 | 0.0000 | 0.0007 | 0.0003 | 0.0000 |
| C8 | 4.378 | -0.735 | 2.813 | 4.378 | -0.735 | 2.813 | 0.0003 | -0.0001 | 0.0002 | 0.0000 |
| C9 | 6.625 | -2.250 | 3.593 | 6.625 | -2.250 | 3.593 | 0.0004 | 0.0004 | -0.0001 | 0.0000 |
| O10 | 6.233 | -3.518 | 5.940 | 6.233 | -3.518 | 5.940 | 0.0000 | 0.0001 | 0.0000 | 0.0000 |
| O11 | 4.460 | -5.536 | 5.453 | 4.460 | -5.536 | 5.453 | -0.0006 | 0.0000 | 0.0001 | 0.0000 |
| C12 | -0.166 | 2.253 | 0.919 | -0.166 | 2.253 | 0.919 | 0.0003 | -0.0002 | 0.0002 | 0.0000 |
| C13 | -2.308 | 3.418 | -0.004 | -2.308 | 3.418 | -0.004 | -0.0014 | 0.0064 | 0.0038 | 0.0000 |
| H14 | -7.877 | 0.724 | -4.309 | -7.877 | 0.724 | -4.309 | 0.0000 | 0.0001 | -0.0003 | 0.0000 |
| H15 | -8.677 | 3.876 | -5.146 | -8.677 | 3.876 | -5.146 | 0.0002 | 0.0000 | 0.0002 | 0.0000 |
| H16 | -5.967 | 2.426 | -6.496 | -5.967 | 2.426 | -6.496 | -0.0001 | -0.0001 | -0.0001 | 0.0000 |
| H17 | -3.835 | -0.805 | -4.598 | -3.835 | -0.805 | -4.598 | 0.0238 | 0.0218 | 0.0373 | 0.0000 |
| H18 | -0.030 | -2.835 | -2.930 | -0.030 | -2.835 | -2.930 | -0.0033 | 0.0016 | -0.0016 | 0.0000 |
| H19 | 3.497 | -3.012 | -0.263 | 3.497 | -3.012 | -0.263 | 0.0001 | -0.0002 | 0.0000 | 0.0000 |
| H20 | 3.909 | 0.875 | 3.988 | 3.909 | 0.875 | 3.988 | 0.0000 | 0.0001 | 0.0000 | 0.0000 |
| H21 | 8.249 | -1.042 | 3.989 | 8.249 | -1.042 | 3.989 | -0.0002 | -0.0002 | 0.0000 | 0.0000 |
| H22 | 7.136 | -3.630 | 2.151 | 7.136 | -3.630 | 2.151 | 0.0000 | 0.0000 | 0.0001 | 0.0000 |
| H23 | 2.866 | -4.674 | 5.678 | 2.866 | -4.674 | 5.678 | 0.0004 | -0.0002 | -0.0001 | 0.0000 |
| H24 | 0.855 | 3.136 | 2.452 | 0.855 | 3.136 | 2.452 | 0.0000 | 0.0000 | -0.0001 | 0.0000 |
| H25 | -2.977 | 5.179 | 0.781 | -2.977 | 5.179 | 0.781 | 0.0007 | 0.0008 | 0.0011 | 0.0000 |

Sum of the work: 0.0135 hartree. Energy above the relaxed shape: 0.0141 hartree

C=C(C)[C@H](C#N)CF:

| atom | x (bohr) | y (bohr) | z (bohr) | x0 (bohr) | y0 (bohr) | z0 (bohr) | Fx (hartree/bohr) | Fy (hartree/bohr) | Fz (hartree/bohr) | work (hartree) |
| --- | --- | --- | --- | --- | --- | --- | --- | --- | --- | --- |
| C1 | 0.667 | -3.184 | -1.516 | 0.784 | -3.429 | -1.570 | 0.0574 | -0.0938 | -0.0822 | 0.0171 |
| C2 | 0.180 | -1.156 | -0.329 | 0.059 | -1.490 | -0.138 | -0.1026 | -0.0757 | 0.0989 | 0.0283 |
| C3 | -1.860 | -1.677 | 1.867 | -2.004 | -1.673 | 1.790 | -0.0377 | 0.0450 | -0.0515 | 0.0048 |
| C4 | 1.498 | 1.083 | -0.415 | 1.342 | 1.052 | -0.440 | 0.0063 | 0.0372 | -0.1001 | 0.0002 |
| C5 | 2.707 | 1.650 | 1.776 | 2.546 | 1.836 | 1.934 | 0.0914 | 0.1221 | 0.2886 | 0.0268 |
| N6 | 3.370 | 2.696 | 4.268 | 3.427 | 2.484 | 3.827 | -0.0571 | -0.0944 | -0.2220 | 0.0573 |
| C7 | -0.490 | 3.151 | -1.273 | -0.481 | 3.148 | -1.230 | -0.0495 | -0.1118 | 0.0871 | 0.0018 |
| F8 | -1.387 | 2.633 | -3.482 | -1.570 | 2.498 | -3.505 | -0.0334 | -0.0340 | -0.0732 | 0.0062 |
| H9 | -0.250 | -5.086 | -1.466 | -0.109 | -5.256 | -1.391 | 0.0003 | 0.0265 | 0.0105 | -0.0018 |
| H10 | 2.376 | -3.356 | -2.821 | 2.272 | -3.238 | -2.955 | -0.0237 | 0.0111 | 0.0121 | 0.0011 |
| H11 | -3.840 | -0.960 | 1.374 | -3.629 | -0.525 | 1.253 | 0.0258 | 0.0180 | -0.0003 | 0.0067 |
| H12 | -1.351 | -0.760 | 3.570 | -1.357 | -1.012 | 3.633 | 0.0064 | 0.0009 | 0.0202 | 0.0005 |
| H13 | -2.698 | -3.496 | 2.028 | -2.638 | -3.618 | 1.982 | 0.0258 | -0.0310 | 0.0063 | 0.0025 |
| H14 | 2.897 | 0.672 | -2.003 | 2.810 | 0.902 | -1.878 | -0.0089 | 0.0201 | 0.0149 | 0.0036 |
| H15 | -2.122 | 2.968 | 0.141 | -1.979 | 3.393 | 0.161 | 0.0294 | 0.0204 | -0.0138 | 0.0063 |
| H16 | 0.462 | 4.613 | -1.600 | 0.525 | 4.925 | -1.472 | 0.0703 | 0.1396 | 0.0046 | 0.0243 |

Sum of the work: 0.1856 hartree. Energy above the relaxed shape: 0.2111 hartree